Conformers (calculated, isolated molecules, atoms numbered as in the SMILES, hydrogens last, ±0.1 kcal/mol)

**N#C[C@@H]1CCC[C@@](C=O)([N+](=O)[O-])C[C@@H]1N**

{"conformer": "1", "shape": "C6-C7-C8-O9 -138°; C6-C7-N10-O11 -108°; C13-C14-N15-H27 58°", "delta_e_kcal_per_mol": 0.00}
{"conformer": "2", "shape": "C6-C7-C8-O9 -94°; C6-C7-N10-O11 120°; C13-C14-N15-H27 -56°", "delta_e_kcal_per_mol": 0.75}
{"conformer": "3", "shape": "C6-C7-C8-O9 -22°; C6-C7-N10-O11 -27°; C13-C14-N15-H27 -68°", "delta_e_kcal_per_mol": 1.52}
{"conformer": "4", "shape": "C6-C7-C8-O9 -102°; C6-C7-N10-O11 149°; C13-C14-N15-H27 168°", "delta_e_kcal_per_mol": 2.30}

**N#C[C@@H]1CCC[C@@](C=O)([N+](=O)[O-])C[C@H]1N**

{"conformer": "1", "shape": "C6-C7-C8-O9 -98°; C6-C7-N10-O11 139°; C13-C14-N15-H27 -174°; hydrogen bond N15-H···O11 2.28 Å", "delta_e_kcal_per_mol": 0.00}
{"conformer": "2", "shape": "C6-C7-C8-O9 -31°; C6-C7-N10-O11 90°; C13-C14-N15-H27 -62°", "delta_e_kcal_per_mol": 0.59}
{"conformer": "3", "shape": "C6-C7-C8-O9 -36°; C6-C7-N10-O11 -173°; C13-C14-N15-H27 180°", "delta_e_kcal_per_mol": 0.98}
{"conformer": "4", "shape": "C6-C7-C8-O9 -8°; C6-C7-N10-O11 76°; C13-C14-N15-H27 178°", "delta_e_kcal_per_mol": 2.27}
{"conformer": "5", "shape": "C6-C7-C8-O9 -100°; C6-C7-N10-O11 -40°; C13-C14-N15-H27 60°", "delta_e_kcal_per_mol": 2.81}

**N#C[C@@H]1CCC[C@](C=O)([N+](=O)[O-])C[C@@H]1N**

{"conformer": "1", "shape": "C6-C7-C8-O9 97°; C6-C7-N10-O11 47°; C13-C14-N15-H27 57°", "delta_e_kcal_per_mol": 0.00}
{"conformer": "2", "shape": "C6-C7-C8-O9 111°; C6-C7-N10-O11 -31°; C13-C14-N15-H27 62°", "delta_e_kcal_per_mol": 1.23}
{"conformer": "3", "shape": "C6-C7-C8-O9 30°; C6-C7-N10-O11 85°; C13-C14-N15-H27 179°", "delta_e_kcal_per_mol": 1.25}
{"conformer": "4", "shape": "C6-C7-C8-O9 92°; C6-C7-N10-O11 -154°; C13-C14-N15-H27 51°", "delta_e_kcal_per_mol": 2.96}

**N#C[C@@H]1CCC[C@H](Cc2ccnnc2)c2ccccc2C1**

{"conformer": "1", "shape": "C6-C7-C8-C9 169°; C7-C8-C9-C10 91°", "delta_e_kcal_per_mol": 0.00}
{"conformer": "2", "shape": "C6-C7-C8-C9 66°; C7-C8-C9-C10 -107°", "delta_e_kcal_per_mol": 0.46}
{"conformer": "3", "shape": "C6-C7-C8-C9 69°; C7-C8-C9-C10 78°", "delta_e_kcal_per_mol": 0.62}
{"conformer": "4", "shape": "C6-C7-C8-C9 -180°; C7-C8-C9-C10 -24°", "delta_e_kcal_per_mol": 0.84}
{"conformer": "5", "shape": "C6-C7-C8-C9 71°; C7-C8-C9-C10 -108°", "delta_e_kcal_per_mol": 1.31}